Vibrations (computed, gas phase, harmonic)

**C=C[C@@H](N)OC(=O)CCC(C)=O, C8H13NO3**

Harmonic vibrations (cm^-1): 16, 39, 52, 68, 106, 115, 131, 148, 241, 266, 295, 342, 351, 377, 429, 448, 467, 563, 579, 642, 668, 698, 778, 818, 847, 892, 926, 950, 953, 955, 1004, 1008, 1042, 1071, 1094, 1190, 1197, 1216, 1242, 1261, 1271, 1321, 1359, 1383, 1403, 1416, 1425, 1452, 1460, 1475, 1484, 1486, 1659, 1710, 1769, 1780, 3042, 3046, 3069, 3098, 3114, 3119, 3128, 3150, 3162, 3164, 3245, 3526, 3623
Zero-point energy: 543 kJ/mol
Entropy at 298.15 K (vibrations below 60 cm^-1 counted as 60): 489.8 J/(mol K)
Rotational constants (GHz): 1.962, 0.427, 0.404

**COC(=O)[C@@H]1C[C@@H]2CSC[C@@H]2[C@H](COc2ccccc2)C[C@H]1Cl, C18H23ClO3S**

Harmonic vibrations (cm^-1): 15, 18, 31, 42, 53, 62, 80, 96, 114, 127, 148, 155, 184, 194, 220, 251, 258, 267, 305, 330, 344, 350, 369, 420, 430, 441, 460, 502, 511, 529, 579, 586, 603, 623, 641, 692, 705, 724, 750, 765, 771, 774, 797, 808, 837, 875, 887, 904, 916, 927, 944, 965, 976, 980, 997, 1014, 1016, 1029, 1043, 1062, 1065, 1072, 1086, 1095, 1104, 1130, 1133, 1151, 1170, 1181, 1186, 1195, 1198, 1208, 1221, 1227, 1240, 1248, 1256, 1262, 1287, 1294, 1301, 1306, 1330, 1335, 1346, 1356, 1359, 1364, 1381, 1391, 1408, 1410, 1424, 1428, 1479, 1480, 1490, 1492, 1496, 1497, 1508, 1513, 1517, 1532, 1636, 1651, 1794, 3020, 3032, 3038, 3041, 3046, 3048, 3060, 3067, 3068, 3074, 3084, 3091, 3095, 3116, 3116, 3118, 3151, 3183, 3184, 3190, 3203, 3210, 3215
Zero-point energy: 1012 kJ/mol
Entropy at 298.15 K (vibrations below 60 cm^-1 counted as 60): 648.7 J/(mol K)
Rotational constants (GHz): 0.281, 0.146, 0.117

**COC(=O)[C@@H]1C[C@@H]2CSC[C@H]2[C@H](COc2ccccc2)C[C@@H]1Cl, C18H23ClO3S**

Harmonic vibrations (cm^-1): 24, 31, 35, 50, 57, 74, 94, 104, 114, 154, 155, 159, 180, 186, 199, 213, 241, 257, 266, 284, 315, 348, 369, 418, 422, 433, 473, 494, 513, 515, 530, 565, 579, 618, 623, 682, 702, 704, 753, 765, 768, 786, 807, 831, 845, 878, 898, 901, 921, 932, 949, 978, 980, 998, 1014, 1022, 1033, 1045, 1054, 1076, 1080, 1086, 1102, 1104, 1117, 1123, 1143, 1148, 1165, 1171, 1182, 1186, 1194, 1200, 1218, 1232, 1240, 1249, 1266, 1267, 1278, 1281, 1305, 1313, 1329, 1332, 1343, 1346, 1359, 1367, 1373, 1384, 1397, 1405, 1414, 1427, 1479, 1492, 1492, 1494, 1497, 1500, 1508, 1509, 1518, 1536, 1637, 1653, 1803, 2986, 2994, 3001, 3018, 3026, 3044, 3045, 3053, 3056, 3066, 3066, 3099, 3104, 3115, 3121, 3122, 3150, 3181, 3185, 3191, 3204, 3212, 3220
Zero-point energy: 1010 kJ/mol
Entropy at 298.15 K (vibrations below 60 cm^-1 counted as 60): 652.0 J/(mol K)
Rotational constants (GHz): 0.264, 0.124, 0.091

**COC(=O)[C@@H]1C[C@H]2CSC[C@@H]2[C@@H](COc2ccccc2)C[C@@H]1Cl, C18H23ClO3S**

Harmonic vibrations (cm^-1): 20, 26, 37, 43, 55, 70, 91, 94, 100, 130, 148, 154, 160, 202, 228, 241, 244, 274, 284, 315, 320, 350, 371, 418, 422, 438, 445, 499, 502, 515, 553, 561, 621, 624, 647, 674, 703, 731, 765, 770, 774, 790, 804, 831, 849, 857, 891, 898, 909, 922, 931, 952, 978, 988, 998, 1015, 1032, 1042, 1046, 1054, 1062, 1077, 1091, 1106, 1112, 1128, 1137, 1164, 1171, 1179, 1185, 1194, 1197, 1212, 1222, 1241, 1252, 1264, 1270, 1279, 1289, 1294, 1304, 1312, 1324, 1333, 1346, 1356, 1360, 1365, 1377, 1388, 1397, 1412, 1414, 1421, 1477, 1482, 1491, 1492, 1496, 1497, 1499, 1507, 1522, 1537, 1637, 1653, 1789, 3009, 3021, 3028, 3034, 3041, 3044, 3046, 3051, 3060, 3066, 3067, 3081, 3086, 3113, 3114, 3115, 3151, 3181, 3184, 3191, 3203, 3212, 3221
Zero-point energy: 1011 kJ/mol
Entropy at 298.15 K (vibrations below 60 cm^-1 counted as 60): 651.1 J/(mol K)
Rotational constants (GHz): 0.393, 0.113, 0.099